**Reaction enthalpies from bond strengths (calculated, gas phase, 298.15 K, bond dissociation enthalpies in kJ/mol, from a machine-learned potential, ±3 kJ/mol)**

C[Si](C)(C)CN(C=O)Cc1ccco1 + hydrogen ([H][H]) -> C[Si](C)(C)CNC=O + 2-methylfuran (Cc1ccco1); broken N-C in C[Si](C)(C)CN(C=O)Cc1ccco1 298.5, H-H in hydrogen ([H][H]) 435.4; formed N-H in C[Si](C)(C)CNC=O 424.8, C-H in 2-methylfuran (Cc1ccco1) 364.0; ΔH 733.9 - 788.8 = -54.9 kJ/mol

Cc1ccc(CN(C=O)CP(C)C)cc1 + ammonia (N) -> CP(C)N + Cc1ccc(CN(C)C=O)cc1; broken P-C in Cc1ccc(CN(C=O)CP(C)C)cc1 278.2, N-H in ammonia (N) 448.6; formed P-N in CP(C)N 342.8, C-H in Cc1ccc(CN(C)C=O)cc1 393.8; ΔH 726.8 - 736.6 = -9.8 kJ/mol